Computed electron affinities of radicals (gas phase, 298.15 K, ±0.02 eV)

radical: anion | electron affinity (eV)
- [NH]Cc1cnccn1: [NH-]Cc1cnccn1 | 1.300
- [NH]Cc1cnc(S)cn1: [NH-]Cc1cnc(S)cn1 | 1.398
- NCc1cnc([S])cn1: NCc1cnc([S-])cn1 | 2.933